# Calculated enthalpies of isomers (gas phase, 298.15 K)

## C11H12F3NOS2 (±0.03 eV)

isomer	enthalpy above the lowest of these (eV)
Nc1cc(S[C@H]2CCSC2)ccc1OC(F)(F)F	0.700
CC(=O)NCSSCc1ccc(C(F)(F)F)cc1	0.000

## C14H19FN4OS2 (±0.014 eV)

isomer	enthalpy above the lowest of these (eV)
O[C@H]([C@@H]1CCCSCC1)N(Cc1csnc1F)c1cnc[nH]1	0.006
O[C@H]([C@H]1CCCSCC1)N(Cc1csnc1F)c1cnc[nH]1	0.000

## C13H21F3O3S (±0.013 eV)

isomer	enthalpy above the lowest of these (eV)
CC(=O)S[C@H]1[C@H](CCO)CCCCC[C@@H]1OC(F)(F)F	0.013
CC(=O)S[C@H]1[C@H](CCO)CCCCC[C@H]1OC(F)(F)F	0.005
CC(=O)S[C@H]1[C@@H](CCO)CCCCC[C@H]1OC(F)(F)F	0.000

## C9H13ClN2O3S (±0.03 eV)

isomer	enthalpy above the lowest of these (eV)
COC(=O)[C@]1(Cl)SN[C@H]2[C@@H]1CC[C@@]2(N)C=O	0.524
CC(=O)[C@H]1CCC[C@@](Cl)(S(N)(=O)=O)[C@@H]1C#N	0.000

## C9H19NO3S (±0.01 eV)

isomer	enthalpy above the lowest of these (eV)
CO/C(CS(C)(=O)=O)=N\CC(C)(C)C	0.120
CO/C(CS(C)(=O)=O)=N/CC(C)(C)C	0.000

## C13H13F3 (±0.011 eV)

isomer	enthalpy above the lowest of these (eV)
C/C(=C/C1CC1)c1ccc(C(F)(F)F)cc1	0.005
C/C(=C\C1CC1)c1ccc(C(F)(F)F)cc1	0.000

## C11H9F2NO (±0.011 eV)

isomer	enthalpy above the lowest of these (eV)
C=C/C=C(\C(=O)c1ccncc1)C(F)F	0.014
C=C/C=C(/C(=O)c1ccncc1)C(F)F	0.000

## C11H19NS (±0.01 eV)

isomer	enthalpy above the lowest of these (eV)
C1CS[C@]23CCN[C@@H]2CCC[C@H]3C1	0.760
C1CS[C@]23CCN[C@H]2CCC[C@@H]3C1	0.191
C1CS[C@]23CCN[C@@H]2CCC[C@@H]3C1	0.142
C1CS[C@]23CCN[C@H]2CCC[C@H]3C1	0.000